Calculated proton affinities (isolated molecules, 298.15 K, from a machine-learned potential, ±1.9 kJ/mol):

O=C(CCO)N=CBr:

ion formed	atom	proton affinity (kJ/mol)
O=C(CCO)[NH+]=CBr	N	875.3
OCCC(=[OH+])N=CBr	O	851.3

O=NOCC(O)CCO:

ion formed	atom	proton affinity (kJ/mol)
O=NOCC([OH2+])CCO	O	859.9

NCc1c[nH]cn1:

ion formed	atom	proton affinity (kJ/mol)
NCc1c[nH]c[nH+]1	N	976.6
[NH3+]Cc1c[nH]cn1	N	958.2